Calculated bond strengths of O=CCCc1cccc(C(F)(F)F)c1 (gas phase, 298.15 K, from a machine-learned potential, ±0.03 eV)

| bond | radicals formed | bond dissociation enthalpy (eV) |
| --- | --- | --- |
| C-C | [CH]=O + [CH2]Cc1cccc(C(F)(F)F)c1 | 3.655 |
| C-C | [CH2]C=O + [CH2]c1cccc(C(F)(F)F)c1 | 3.086 |
| C-C | [CH2]CC=O + FC(F)(F)c1c[c]ccc1 | 4.490 |
| C-C | O=CCCc1c[c]ccc1 + F[C](F)F | 4.804 |
| C-F | O=CCCc1cccc([C](F)F)c1 + [F] | 5.191 |
| C-H | O=[C]CCc1cccc(C(F)(F)F)c1 + [H] | 3.886 |
| C-H | O=C[CH]Cc1cccc(C(F)(F)F)c1 + [H] | 3.941 |
| C-H | O=CC[CH]c1cccc(C(F)(F)F)c1 + [H] | 3.876 |
| C-H | O=CCCc1[c]ccc(C(F)(F)F)c1 + [H] | 4.897 |
| C-H | O=CCCc1c[c]cc(C(F)(F)F)c1 + [H] | 4.908 |
| C-H | O=CCCc1cc[c]c(C(F)(F)F)c1 + [H] | 4.958 |
| C-H | O=CCCc1[c]c(C(F)(F)F)ccc1 + [H] | 4.927 |